**Computed bond strengths (isolated molecules, 298.15 K, machine-learned potential, ±2 kJ/mol)**

CC(=O)CCCOS(C)(=O)=O

bond: radicals formed | bond dissociation enthalpy (kJ/mol)
C-H: [CH2]S(=O)(=O)OCCCC(C)=O + hydrogen atom, [H] | 440
C-H: CC(=O)C[CH]COS(C)(=O)=O + hydrogen atom, [H] | 419
C-H: CC(=O)CC[CH]OS(C)(=O)=O + hydrogen atom, [H] | 415
C-H: [CH2]C(=O)CCCOS(C)(=O)=O + hydrogen atom, [H] | 412
C-C: [CH2]CC(C)=O + [CH2]OS(C)(=O)=O | 388
C-H: CC(=O)[CH]CCOS(C)(=O)=O + hydrogen atom, [H] | 388
C-O: [CH2]CCC(C)=O + CS([O])(=O)=O | 379
C-C: [CH2]C(C)=O + [CH2]COS(C)(=O)=O | 366
C-C: acetyl radical, C[C]=O + [CH2]CCOS(C)(=O)=O | 360
C-C: methyl radical, [CH3] + CS(=O)(=O)OCCC[C]=O | 359
O-S: CC(=O)CCC[O] + C[S](=O)=O | 345
C-S: CC(=O)CCCO[S](=O)=O + methyl radical, [CH3] | 336

CC(=O)NCCOS(C)(=O)=O

N-H: CC(=O)[N]CCOS(C)(=O)=O + hydrogen atom, [H] | 461
C-H: [CH2]S(=O)(=O)OCCNC(C)=O + hydrogen atom, [H] | 440
C-H: CC(=O)NC[CH]OS(C)(=O)=O + hydrogen atom, [H] | 425
C-N: acetyl radical, C[C]=O + CS(=O)(=O)OCC[NH] | 418
C-N: CC([NH])=O + [CH2]COS(C)(=O)=O | 417
C-H: [CH2]C(=O)NCCOS(C)(=O)=O + hydrogen atom, [H] | 414
C-H: CC(=O)N[CH]COS(C)(=O)=O + hydrogen atom, [H] | 386
C-O: [CH2]CNC(C)=O + CS([O])(=O)=O | 384
C-C: methyl radical, [CH3] + CS(=O)(=O)OCCN[C]=O | 375
C-C: [CH2]NC(C)=O + [CH2]OS(C)(=O)=O | 365
O-S: CC(=O)NCC[O] + C[S](=O)=O | 348
C-S: CC(=O)NCCO[S](=O)=O + methyl radical, [CH3] | 336

CC(Br)OS(C)(=O)=O

C-H: [CH2]S(=O)(=O)OC(C)Br + hydrogen atom, [H] | 438
C-H: [CH2]C(Br)OS(C)(=O)=O + hydrogen atom, [H] | 424
C-H: C[C](Br)OS(C)(=O)=O + hydrogen atom, [H] | 417
C-C: methyl radical, [CH3] + CS(=O)(=O)O[CH]Br | 391
C-O: C[CH]Br + CS([O])(=O)=O | 365
C-S: CC(Br)O[S](=O)=O + methyl radical, [CH3] | 332
O-S: CC([O])Br + C[S](=O)=O | 331
C-Br: C[CH]OS(C)(=O)=O + bromine atom, [Br] | 290